# Electron affinities of radicals, calculated (gas phase, 298.15 K, ±0.02 eV)

radical: anion | electron affinity (eV)
[NH]N1CCC(c2ccccc2)C1: [NH-]N1CCC(c2ccccc2)C1 | 0.313
CC1CCN(C[NH])CC1: CC1CCN(C[NH-])CC1 | 1.054
CCC(CC[NH])CCN: CCC(CC[NH-])CCN | 1.173
[O]CCC1CCC(F)CC1: [O-]CCC1CCC(F)CC1 | 2.073
[S]CCc1cccc(S)c1: [S-]CCc1cccc(S)c1 | 2.294
COC(=O)[CH]C(O)S: COC(=O)[CH-]C(O)S | 2.370
[S]c1cccc(CCS)c1: [S-]c1cccc(CCS)c1 | 2.501
COC(=O)CC(O)[S]: COC(=O)CC(O)[S-] | 2.614
C=CC1=Nc2ccc(C(C)C)cc2[N]1: C=Cc1nc2ccc(C(C)C)cc2[n-]1 | 3.028